# Bond dissociation enthalpies, computed (gas phase, 298.15 K, machine-learned potential, ±0.5 kcal/mol)

## CSCC(O)Cc1ccccc1

bond: radicals formed | bond dissociation enthalpy (kcal/mol)
- C-H: CSCC(O)Cc1cc[c]cc1 + hydrogen atom, [H] | 112.9
- C-H: CSCC(O)Cc1c[c]ccc1 + hydrogen atom, [H] | 112.5
- C-H: CSCC(O)Cc1[c]cccc1 + hydrogen atom, [H] | 112.4
- O-H: CSCC([O])Cc1ccccc1 + hydrogen atom, [H] | 107.6
- C-C: [CH2]C(O)CSC + phenyl radical, [c]1ccccc1 | 104.3
- C-O: CSC[CH]Cc1ccccc1 + hydroxyl radical, [OH] | 96.2
- C-H: CS[CH]C(O)Cc1ccccc1 + hydrogen atom, [H] | 95.0
- C-H: [CH2]SCC(O)Cc1ccccc1 + hydrogen atom, [H] | 94.7
- C-H: CSC[C](O)Cc1ccccc1 + hydrogen atom, [H] | 92.7
- C-H: CSCC(O)[CH]c1ccccc1 + hydrogen atom, [H] | 89.5
- C-C: [CH2]SC + O[CH]Cc1ccccc1 | 80.9
- C-S: C[S] + [CH2]C(O)Cc1ccccc1 | 75.2
- C-C: CSC[CH]O + benzyl radical, [CH2]c1ccccc1 | 74.0
- C-S: methyl radical, [CH3] + OC(C[S])Cc1ccccc1 | 73.8

## N#CCC(O)CBr

- C-C: [C]#N + [CH2]C(O)CBr | 120.9
- O-H: N#CCC([O])CBr + hydrogen atom, [H] | 109.6
- C-H: N#CCC(O)[CH]Br + hydrogen atom, [H] | 100.9
- C-H: N#C[CH]C(O)CBr + hydrogen atom, [H] | 94.7
- C-O: N#CC[CH]CBr + hydroxyl radical, [OH] | 94.4
- C-H: N#CC[C](O)CBr + hydrogen atom, [H] | 91.9
- C-C: N#CC[CH]O + [CH2]Br | 88.4
- C-C: [CH2]C#N + O[CH]CBr | 76.6
- C-Br: [CH2]C(O)CC#N + bromine atom, [Br] | 72.1

## N#CCC(O)CC(=O)O

- C-C: [C]#N + [CH2]C(O)CC(=O)O | 122.0
- O-H: N#CCC(O)CC([O])=O + hydrogen atom, [H] | 112.3
- C-O: N#CCC(O)C[C]=O + hydroxyl radical, [OH] | 111.1
- O-H: N#CCC([O])CC(=O)O + hydrogen atom, [H] | 109.9
- C-O: N#CC[CH]CC(=O)O + hydroxyl radical, [OH] | 98.7
- C-H: N#CCC(O)[CH]C(=O)O + hydrogen atom, [H] | 98.4
- C-C: [CH2]C(O)CC#N + O=[C]O | 95.8
- C-H: N#CC[C](O)CC(=O)O + hydrogen atom, [H] | 94.7
- C-H: N#C[CH]C(O)CC(=O)O + hydrogen atom, [H] | 94.7
- C-C: N#CC[CH]O + [CH2]C(=O)O | 86.5
- C-C: [CH2]C#N + O=C(O)C[CH]O | 80.5

## N#CCC(O)CC(F)(F)F

- C-F: N#CCC(O)C[C](F)F + fluorine atom, [F] | 127.3
- C-C: [C]#N + [CH2]C(O)CC(F)(F)F | 121.7
- O-H: N#CCC([O])CC(F)(F)F + hydrogen atom, [H] | 109.3
- C-H: N#CCC(O)[CH]C(F)(F)F + hydrogen atom, [H] | 103.7
- C-C: [CH2]C(O)CC#N + F[C](F)F | 100.7
- C-O: N#CC[CH]CC(F)(F)F + hydroxyl radical, [OH] | 96.2
- C-H: N#CC[C](O)CC(F)(F)F + hydrogen atom, [H] | 95.4
- C-H: N#C[CH]C(O)CC(F)(F)F + hydrogen atom, [H] | 94.8
- C-C: N#CC[CH]O + [CH2]C(F)(F)F | 89.8
- C-C: [CH2]C#N + O[CH]CC(F)(F)F | 79.7

## N#CCC(O)CC(N)=O

- C-C: [C]#N + [CH2]C(O)CC(N)=O | 122.8
- N-H: N#CCC(O)CC([NH])=O + hydrogen atom, [H] | 114.0
- O-H: N#CCC([O])CC(N)=O + hydrogen atom, [H] | 109.7
- C-N: N#CCC(O)C[C]=O + amino radical, [NH2] | 101.9
- C-O: N#CC[CH]CC(N)=O + hydroxyl radical, [OH] | 99.6
- C-H: N#CCC(O)[CH]C(N)=O + hydrogen atom, [H] | 97.0
- C-H: N#C[CH]C(O)CC(N)=O + hydrogen atom, [H] | 94.2
- C-H: N#CC[C](O)CC(N)=O + hydrogen atom, [H] | 93.6
- C-C: [CH2]C(O)CC#N + N[C]=O | 91.8
- C-C: N#CC[CH]O + [CH2]C(N)=O | 88.5
- C-C: [CH2]C#N + NC(=O)C[CH]O | 80.5

## N#CCC(O)CC1CC1

- C-C: [C]#N + [CH2]C(O)CC1CC1 | 122.4
- C-H: N#CCC(O)CC1[CH]C1 + hydrogen atom, [H] | 109.0
- O-H: N#CCC([O])CC1CC1 + hydrogen atom, [H] | 107.1
- C-H: N#CCC(O)C[C]1CC1 + hydrogen atom, [H] | 106.2
- C-C: [CH2]C(O)CC#N + [CH]1CC1 | 100.3
- C-H: N#CCC(O)[CH]C1CC1 + hydrogen atom, [H] | 97.8
- C-O: N#CC[CH]CC1CC1 + hydroxyl radical, [OH] | 97.1
- C-H: N#CC[C](O)CC1CC1 + hydrogen atom, [H] | 94.5
- C-H: N#C[CH]C(O)CC1CC1 + hydrogen atom, [H] | 94.3
- C-C: N#CC[CH]O + [CH2]C1CC1 | 86.1
- C-C: [CH2]C#N + O[CH]CC1CC1 | 80.7